Conformers (computed, gas phase, atoms numbered as in the SMILES, hydrogens last, ±0.1 kcal/mol)

Fc1nccc(/C=C/[C@H]2ON[C@@H]3CC[C@@H]32)n1

{"conformer": "1", "shape": "C5-C6-C7-C8 -180°; C7-C8-C9-O10 -108°", "energy_above_the_lowest_kcal_per_mol": 0.00}
{"conformer": "2", "shape": "C5-C6-C7-C8 178°; C7-C8-C9-O10 -4°", "energy_above_the_lowest_kcal_per_mol": 0.68}
{"conformer": "3", "shape": "C5-C6-C7-C8 10°; C7-C8-C9-O10 121°", "energy_above_the_lowest_kcal_per_mol": 1.37}
{"conformer": "4", "shape": "C5-C6-C7-C8 9°; C7-C8-C9-O10 134°", "energy_above_the_lowest_kcal_per_mol": 1.91}

CO/C(C)=C/[C@H]1CO1

{"conformer": "1", "shape": "C1-O2-C3-C4 180°; C3-C5-C6-C7 -132°", "energy_above_the_lowest_kcal_per_mol": 0.00}
{"conformer": "2", "shape": "C1-O2-C3-C4 -179°; C3-C5-C6-C7 87°", "energy_above_the_lowest_kcal_per_mol": 0.23}
{"conformer": "3", "shape": "C1-O2-C3-C4 37°; C3-C5-C6-C7 -118°", "energy_above_the_lowest_kcal_per_mol": 3.98}
{"conformer": "4", "shape": "C1-O2-C3-C4 -37°; C3-C5-C6-C7 -98°", "energy_above_the_lowest_kcal_per_mol": 4.05}
{"conformer": "5", "shape": "C1-O2-C3-C4 -40°; C3-C5-C6-C7 60°", "energy_above_the_lowest_kcal_per_mol": 4.45}

18
CO/C(C)=C/[C@H]1CO1 conformer 1, 0.00 kcal/mol
C -2.475 -0.064 1.069
O -1.430 -1.016 1.108
C -0.326 -0.746 0.368
C 0.679 -1.836 0.528
C -0.158 0.352 -0.382
C 1.082 0.583 -1.163
C 1.773 1.871 -1.113
O 2.313 0.740 -0.433
H -3.262 -0.453 1.706
H -2.851 0.061 0.053
H -2.135 0.901 1.449
H 1.560 -1.658 -0.080
H 0.986 -1.899 1.571
H 0.230 -2.791 0.256
H -0.926 1.108 -0.442
H 1.215 -0.006 -2.065
H 1.378 2.643 -0.465
H 2.346 2.210 -1.967

18
CO/C(C)=C/[C@H]1CO1 conformer 2, 0.23 kcal/mol
C 0.097 -2.258 1.534
O -0.949 -1.613 0.834
C -0.598 -0.562 0.047
C -1.808 0.022 -0.601
C 0.653 -0.112 -0.119
C 0.984 1.036 -1.002
C 0.947 2.420 -0.515
O 2.187 1.729 -0.666
H -0.369 -3.047 2.114
H 0.822 -2.688 0.841
H 0.607 -1.562 2.201
H -2.499 0.381 0.162
H -1.547 0.848 -1.256
H -2.325 -0.742 -1.180
H 1.493 -0.571 0.380
H 0.866 0.890 -2.071
H 0.792 3.234 -1.212
H 0.646 2.596 0.509

18
CO/C(C)=C/[C@H]1CO1 conformer 3, 3.98 kcal/mol
C 1.729 2.201 0.577
O 0.504 1.628 1.002
C 0.214 0.377 0.520
C 1.349 -0.583 0.369
C -1.073 0.097 0.292
C -1.578 -1.233 -0.120
C -2.258 -1.418 -1.403
O -0.926 -1.896 -1.215
H 1.754 3.200 1.000
H 2.589 1.639 0.940
H 1.774 2.270 -0.511
H 0.977 -1.572 0.122
H 2.028 -0.278 -0.427
H 1.921 -0.632 1.296
H -1.801 0.880 0.460
H -1.852 -1.920 0.675
H -3.010 -2.190 -1.507
H -2.344 -0.569 -2.069

18
CO/C(C)=C/[C@H]1CO1 conformer 4, 4.05 kcal/mol
C 0.972 2.654 0.674
O -0.078 1.714 0.818
C 0.097 0.499 0.199
C 0.774 0.504 -1.132
C -0.415 -0.562 0.833
C -0.480 -1.955 0.339
C -1.700 -2.493 -0.274
O -0.549 -2.201 -1.068
H 0.697 3.505 1.290
H 1.920 2.245 1.030
H 1.087 2.985 -0.358
H 1.819 0.801 -1.039
H 0.728 -0.480 -1.581
H 0.286 1.216 -1.799
H -0.839 -0.390 1.815
H 0.148 -2.671 0.861
H -1.931 -3.546 -0.178
H -2.536 -1.824 -0.430

CC(=O)[C@H](C)CCS

{"conformer": "1", "shape": "C1-C2-C4-C5 -86°; C2-C4-C6-C7 -60°; C4-C6-C7-S8 -58°; C6-C7-S8-H20 -61°", "energy_above_the_lowest_kcal_per_mol": 0.00}
{"conformer": "2", "shape": "C1-C2-C4-C5 -93°; C2-C4-C6-C7 -85°; C4-C6-C7-S8 55°; C6-C7-S8-H20 53°", "energy_above_the_lowest_kcal_per_mol": 0.27}
{"conformer": "3", "shape": "C1-C2-C4-C5 -90°; C2-C4-C6-C7 -57°; C4-C6-C7-S8 -57°; C6-C7-S8-H20 -179°", "energy_above_the_lowest_kcal_per_mol": 0.53}
{"conformer": "4", "shape": "C1-C2-C4-C5 -85°; C2-C4-C6-C7 -67°; C4-C6-C7-S8 -180°; C6-C7-S8-H20 -65°", "energy_above_the_lowest_kcal_per_mol": 0.63}
{"conformer": "5", "shape": "C1-C2-C4-C5 -84°; C2-C4-C6-C7 -64°; C4-C6-C7-S8 -179°; C6-C7-S8-H20 65°", "energy_above_the_lowest_kcal_per_mol": 0.93}

C#C/C=C/CC#CC

{"conformer": "1", "shape": "C3-C4-C5-C6 0°", "energy_above_the_lowest_kcal_per_mol": 0.00}
{"conformer": "2", "shape": "C3-C4-C5-C6 0°", "energy_above_the_lowest_kcal_per_mol": 0.00}
{"conformer": "3", "shape": "C3-C4-C5-C6 -123°", "energy_above_the_lowest_kcal_per_mol": 0.94}
{"conformer": "4", "shape": "C3-C4-C5-C6 121°", "energy_above_the_lowest_kcal_per_mol": 0.94}

16
C#C/C=C/CC#CC conformer 1, 0.00 kcal/mol
C 0.266 3.970 1.162
C 0.242 2.785 0.934
C 0.200 1.392 0.633
C 0.653 0.453 1.470
C 0.628 -1.023 1.193
C 0.051 -1.389 -0.097
C -0.427 -1.679 -1.166
C -1.005 -2.038 -2.458
H 0.291 5.010 1.372
H -0.220 1.100 -0.322
H 1.074 0.749 2.423
H 1.648 -1.410 1.257
H 0.073 -1.522 1.992
H -1.487 -1.177 -2.916
H -1.751 -2.822 -2.341
H -0.235 -2.398 -3.138

16
C#C/C=C/CC#CC conformer 2, 0.00 kcal/mol
C -3.166 1.039 2.475
C -2.169 0.760 1.854
C -1.014 0.425 1.089
C 0.227 0.483 1.584
C 1.472 0.139 0.816
C 1.240 -0.280 -0.564
C 1.040 -0.624 -1.702
C 0.809 -1.040 -3.083
H -4.040 1.284 3.027
H -1.167 0.109 0.065
H 0.377 0.797 2.609
H 2.140 1.004 0.824
H 2.006 -0.652 1.349
H 1.717 -0.933 -3.673
H 0.496 -2.081 -3.126
H 0.033 -0.431 -3.544

16
C#C/C=C/CC#CC conformer 3, 0.94 kcal/mol
C -0.752 -2.976 3.166
C -0.795 -2.484 2.064
C -0.846 -1.932 0.750
C -0.951 -0.621 0.509
C -1.013 -0.041 -0.873
C 0.046 0.945 -1.101
C 0.925 1.755 -1.262
C 1.990 2.733 -1.465
H -0.713 -3.398 4.139
H -0.792 -2.631 -0.076
H -0.991 0.076 1.338
H -0.941 -0.841 -1.611
H -1.982 0.443 -1.020
H 2.221 3.248 -0.535
H 1.694 3.477 -2.202
H 2.898 2.246 -1.818

16
C#C/C=C/CC#CC conformer 4, 0.94 kcal/mol
C -3.569 -2.041 1.533
C -2.408 -1.896 1.236
C -1.037 -1.756 0.870
C -0.342 -0.626 1.037
C 1.101 -0.484 0.648
C 1.294 0.585 -0.335
C 1.415 1.469 -1.146
C 1.560 2.535 -2.134
H -4.590 -2.160 1.796
H -0.558 -2.624 0.431
H -0.825 0.244 1.464
H 1.698 -0.262 1.536
H 1.467 -1.429 0.246
H 0.626 2.689 -2.669
H 2.330 2.284 -2.861
H 1.838 3.472 -1.655